**Electron affinities of radicals, calculated (gas phase, 298.15 K, ±2 kJ/mol)**

radical	anion	electron affinity (kJ/mol)
C=CC1CC(O)C[CH]C1=O	C=CC1CC(O)C[CH-]C1=O	186.0
C=C[C]1CC(O)CCC1=O	C=C[C-]1CC(O)CCC1=O	193.2
C=CC1CC([O])CCC1=O	C=CC1CC([O-])CCC1=O	242.4
[O]C(=O)CC#CCBr	O=C([O-])CC#CCBr	366.4